Distorted molecules: calculated positions (bohr) and forces (hartree/bohr, ±0.00018); atoms in the order of the SMILES, hydrogens last

O=Cc1cccc(CCC(=O)O)c1

Energy above the relaxed shape: 0.2656 hartree

23
positions, forces
O -0.007 7.784 0.880 0.0885 -0.0413 0.0460
C 1.844 6.430 1.837 -0.1240 0.0257 -0.0505
C 1.612 3.586 1.157 0.1651 0.0566 0.0718
C 3.940 2.335 1.708 0.0767 -0.0345 0.0769
C 4.390 -0.361 1.218 -0.0361 0.0983 -0.0047
C 2.473 -1.201 -0.330 0.1415 -0.1654 0.0344
C 0.640 0.021 -1.171 -0.1786 0.0099 -0.0948
C -1.679 -1.045 -2.843 0.1678 -0.1700 0.0942
C -3.781 -2.207 -1.787 -0.0623 -0.0176 0.1136
C -3.151 -4.305 0.173 0.0094 -0.0844 0.0244
O -1.462 -6.031 0.276 -0.0567 0.0822 -0.0155
O -5.134 -4.519 2.005 0.0492 -0.0261 -0.0143
C 0.310 2.381 -0.522 -0.1507 0.1213 -0.0239
H 3.243 7.295 3.205 -0.0108 -0.0165 -0.0188
H 5.665 3.213 3.093 -0.0555 -0.0137 -0.0404
H 5.992 -1.432 1.806 0.0054 -0.0013 0.0017
H 2.774 -3.210 -0.893 -0.0132 0.0136 0.0015
H -0.478 -3.217 -3.858 -0.0272 0.0585 0.0229
H -1.805 -0.235 -4.335 -0.0254 0.1161 -0.1783
H -4.602 -0.855 -0.438 -0.0028 0.0067 0.0047
H -5.607 -2.757 -2.584 0.0154 -0.0047 -0.0240
H -4.562 -6.129 2.913 -0.0154 0.0378 -0.0185
H -1.518 3.835 -0.910 0.0396 -0.0512 -0.0084

COP(=O)(CP(C)C)OC

Energy above the relaxed shape: 0.3084 hartree

24
positions, forces
C -5.971 -2.136 -1.781 -0.4674 -0.1018 0.0114
O -4.000 -1.946 -2.492 0.5234 0.0538 -0.0740
P -2.038 -0.635 -0.349 -0.0649 0.1231 0.0689
O -3.158 1.989 0.715 0.0405 -0.0884 -0.0533
C 1.091 -0.393 -1.332 0.0235 -0.0619 -0.1176
P 3.412 0.924 0.667 0.0170 0.0219 0.0335
C 6.428 0.694 -1.161 -0.0580 -0.1156 0.0556
C 2.862 4.226 0.101 -0.1419 -0.0489 0.0579
O -2.056 -2.453 1.933 -0.0053 -0.0513 -0.0099
C -1.796 -1.992 4.565 0.0218 0.1169 -0.0356
H -6.759 -3.640 -0.547 0.0172 0.0101 0.0117
H -6.986 -0.427 -1.816 -0.0301 0.0229 0.0188
H -6.716 -3.199 -3.987 -0.0246 0.0185 0.0511
H 1.913 -2.474 -1.679 -0.0226 0.0351 0.0112
H 1.154 0.234 -3.573 -0.0046 -0.0034 0.0546
H 7.561 1.882 -0.145 0.0445 0.0173 0.0208
H 6.621 -1.577 -1.246 0.0180 0.0536 0.0119
H 6.088 1.100 -2.938 -0.0106 0.0342 -0.0903
H 3.891 5.400 1.003 0.0875 0.0734 0.0665
H 0.751 5.037 0.923 0.0523 -0.0352 -0.0273
H 2.930 4.628 -1.698 0.0004 0.0208 -0.1013
H -2.607 -3.294 5.683 -0.0259 -0.0541 0.0282
H -2.774 -0.053 4.902 0.0155 -0.0330 -0.0014
H 0.224 -1.654 4.863 -0.0055 -0.0079 0.0086

C=C(CO/C=C/C(C)=O)C(=O)O

Energy above the relaxed shape: 0.0372 hartree

22
positions, forces
C 3.194 0.947 5.368 0.0004 0.0000 0.0000
C 3.536 0.234 2.975 -0.0003 0.0003 0.0003
C 1.475 0.060 1.043 -0.0002 0.0007 0.0001
O -0.855 0.683 2.205 0.0003 0.0002 0.0013
C -2.903 0.582 0.721 0.0025 -0.0004 0.0003
C -3.008 -0.004 -1.744 0.0011 0.0032 0.0157
C -5.494 0.004 -3.019 0.0312 0.0047 0.0383
C -5.072 -0.594 -5.652 -0.1443 0.0048 -0.0517
O -7.456 0.460 -1.911 -0.0018 -0.0025 -0.0131
C 6.051 -0.465 1.974 0.0002 -0.0004 -0.0003
O 6.403 -1.095 -0.191 -0.0002 0.0002 0.0002
O 7.922 -0.345 3.689 -0.0001 0.0002 0.0002
H 1.338 1.450 6.045 -0.0001 -0.0001 0.0000
H 4.774 1.030 6.653 -0.0002 0.0000 -0.0001
H 1.854 1.355 -0.522 0.0001 -0.0002 0.0000
H 1.389 -1.847 0.262 0.0000 -0.0004 -0.0002
H -4.610 1.043 1.743 -0.0002 0.0002 0.0002
H -1.350 -0.467 -2.840 -0.0007 0.0002 0.0005
H -7.360 -0.559 -6.554 0.0611 -0.0014 0.0219
H -4.599 -2.436 -6.117 0.0230 -0.0329 -0.0009
H -4.289 0.797 -6.792 0.0280 0.0240 -0.0125
H 9.440 -0.843 2.811 0.0002 0.0000 -0.0002

C=CN[C@@H](C=C)[N+](=O)[O-]

Energy above the relaxed shape: 0.1422 hartree

17
positions, forces
C -0.807 -4.972 0.725 -0.0374 0.3659 -0.0487
C 1.011 -3.192 1.329 -0.0089 -0.1084 0.0603
N 0.853 -0.641 1.225 0.1465 0.0419 0.0278
C -0.585 0.663 -0.367 -0.1150 0.0131 -0.0401
C -0.634 3.582 -0.368 0.0567 -0.0606 0.0952
C 0.329 4.871 1.585 0.0110 -0.0984 0.0002
N -0.338 -0.018 -3.246 0.1490 -0.0078 0.0668
O -2.069 0.059 -4.538 -0.0761 0.0007 -0.0641
O 1.993 -0.444 -3.810 -0.0536 0.0054 -0.0030
H -0.620 -6.583 0.789 0.0341 -0.2937 0.0209
H -2.429 -4.043 -0.380 0.0200 -0.0288 0.0145
H 2.455 -4.086 2.868 -0.0229 0.0334 -0.0462
H 2.987 0.063 1.167 -0.0808 -0.0188 0.0026
H -2.691 -0.146 -0.076 0.0392 0.0256 -0.0050
H -1.626 4.396 -1.684 -0.0525 0.0414 -0.0776
H 1.217 3.661 3.070 -0.0060 0.0204 -0.0102
H 0.168 6.739 1.797 -0.0032 0.0687 0.0067